Molecules in contact, computed (gas phase, best geometry found, against the relaxed molecules far apart, ±0.004 eV)

pair: interaction energy (eV)
C#CC(C)(O)O with CBr (bromomethane): -0.195
c1ccccc1 (benzene) with Oc1ccccc1 (phenol): -0.227
C=C(C)/C=N/N with CNC (dimethylamine): -0.298
CP(C)C=S with CNC(C)=O (N-methylacetamide): -0.321
C/C=C/CCO with CC(=O)O (acetic acid): -0.338
O=C[C@@H](O)CO with Nc1ccccc1 (aniline): -0.340